# Geometry and vibrations, calculated (isolated molecules, Å, at the energy minimum)

## C1CN[C@H]2OCS[C@@H]2C1, C6H11NOS

20
C1CN[C@H]2OCS[C@@H]2C1
H -2.468 1.308 1.084
H -0.907 -2.131 -0.679
H -0.064 1.132 1.698
S 2.379 1.017 -0.083
C 0.600 0.776 -0.309
C -1.831 -0.584 0.297
H -1.670 -0.978 1.311
H -0.288 2.514 0.632
H -2.050 1.336 -0.627
C 2.684 -0.726 -0.636
C -0.342 1.427 0.683
C -1.755 0.939 0.346
H 0.326 1.061 -1.325
O 1.456 -1.274 -1.054
N -0.847 -1.121 -0.652
H -2.821 -0.899 -0.028
H 3.095 -1.281 0.208
C 0.464 -0.731 -0.217
H 3.368 -0.746 -1.478
H 0.670 -1.038 0.827

Harmonic vibrations (cm^-1): 108, 168, 219, 296, 341, 361, 423, 445, 517, 542, 591, 728, 786, 822, 866, 892, 945, 961, 980, 994, 1061, 1105, 1117, 1121, 1145, 1168, 1209, 1228, 1238, 1267, 1296, 1328, 1336, 1358, 1371, 1379, 1398, 1436, 1473, 1487, 1501, 1513, 1518, 2877, 2951, 3040, 3042, 3047, 3076, 3095, 3099, 3104, 3144, 3523
Zero-point energy: 4.714 eV
Entropy at 298.15 K (vibrations below 60 cm^-1 counted as 60): 363.8 J/(mol K)
Rotational constants (GHz): 2.606, 1.204, 0.871

## C1CN[C@H]2S[C@H]3CC[C@H]3[C@H]2C1, C9H15NS

26
C1CN[C@H]2S[C@H]3CC[C@H]3[C@H]2C1
C -0.649 1.278 -0.895
C 0.402 -1.588 2.093
H 1.727 0.167 -1.927
C 1.175 1.089 -2.095
H 0.889 2.885 -0.846
H -0.631 -0.140 -2.657
H 1.708 1.692 -2.827
H -1.947 0.141 0.410
S 1.527 1.230 0.786
H -0.741 1.574 -3.069
H -1.062 -1.596 -1.025
C 0.813 1.803 -0.772
C -0.148 0.685 1.411
H -0.072 -3.137 0.680
C -0.447 -2.154 0.969
H 1.448 -1.533 1.764
H 0.331 0.087 3.286
H 0.596 -1.172 -0.622
H -1.470 -2.278 1.329
H -0.630 1.586 1.790
N -0.128 -0.282 2.466
H 0.355 -2.230 2.972
C -0.884 0.193 0.160
C -0.333 0.861 -2.355
C -0.422 -1.212 -0.230
H -1.408 2.053 -0.794

Harmonic vibrations (cm^-1): 109, 122, 165, 237, 290, 319, 340, 394, 430, 482, 489, 556, 578, 677, 708, 736, 744, 782, 840, 879, 895, 919, 922, 955, 972, 995, 1013, 1038, 1078, 1085, 1095, 1103, 1149, 1164, 1192, 1201, 1224, 1237, 1258, 1260, 1266, 1277, 1288, 1295, 1317, 1345, 1352, 1358, 1386, 1406, 1426, 1481, 1486, 1492, 1499, 1505, 1512, 2984, 3031, 3037, 3046, 3067, 3072, 3074, 3080, 3086, 3090, 3094, 3098, 3124, 3139, 3558
Zero-point energy: 6.317 eV
Entropy at 298.15 K (vibrations below 60 cm^-1 counted as 60): 392.6 J/(mol K)
Rotational constants (GHz): 1.669, 0.891, 0.714

## C1CN[C@H]2S[C@@H]3CC[C@H]3[C@@H]2C1, C9H15NS

26
C1CN[C@H]2S[C@@H]3CC[C@H]3[C@@H]2C1
C 1.589 -0.200 -2.163
H 1.218 -2.141 -3.053
H 0.718 -2.498 -0.783
H 0.516 1.568 2.759
H -0.043 -0.698 2.423
H -2.524 1.072 2.533
C 0.354 0.109 -0.036
H 1.607 1.610 -0.967
C -0.536 0.781 0.978
H 1.184 -0.385 0.486
H -1.514 0.571 3.919
C -0.430 1.686 2.233
N 0.030 -2.012 -1.347
H -0.663 2.741 2.116
H -1.333 -0.504 -1.208
H 2.478 -0.582 -1.651
C -0.608 -0.993 -0.551
C 0.669 -1.376 -2.505
H 1.932 0.271 -3.086
H -0.134 -1.026 -3.159
C -1.532 0.756 2.848
H 0.082 1.314 -1.794
S -1.576 -1.672 0.884
C -0.943 -0.332 1.923
H -1.442 1.113 0.458
C 0.903 0.828 -1.257

Harmonic vibrations (cm^-1): 98, 152, 216, 232, 283, 320, 356, 366, 412, 434, 481, 498, 526, 596, 751, 754, 807, 827, 859, 870, 889, 912, 937, 963, 989, 1011, 1036, 1057, 1077, 1092, 1107, 1139, 1146, 1174, 1194, 1196, 1217, 1225, 1246, 1252, 1254, 1283, 1306, 1321, 1338, 1351, 1368, 1376, 1389, 1392, 1444, 1474, 1489, 1489, 1492, 1501, 1506, 2996, 3006, 3018, 3022, 3026, 3032, 3039, 3071, 3074, 3078, 3079, 3097, 3134, 3148, 3499
Zero-point energy: 6.310 eV
Entropy at 298.15 K (vibrations below 60 cm^-1 counted as 60): 393.1 J/(mol K)
Rotational constants (GHz): 1.786, 0.759, 0.561

## C1CN[C@H]2SCCC[C@]23CC[C@H]3C1, C11H19NS

32
C1CN[C@H]2SCCC[C@]23CC[C@H]3C1
S 1.160 -0.399 2.623
C -1.148 -1.637 -1.548
H -0.141 -1.924 -1.851
H -1.077 -0.287 1.972
H 3.452 -0.344 2.122
H -1.833 -2.219 -2.167
C -1.320 -2.103 -0.099
H 0.527 2.724 0.892
H 2.607 -1.446 1.028
C 2.571 -0.461 1.491
H -2.072 2.820 -0.497
C -0.329 2.069 0.748
C -0.162 -0.481 1.391
H 1.300 -0.469 -0.959
C -1.160 2.230 -0.549
H -0.551 2.592 -1.377
C -0.042 0.605 0.335
N -0.172 -1.798 0.765
H -1.400 -3.190 -0.117
C 1.263 0.496 -0.450
H 3.395 0.570 -0.192
H 2.513 1.605 0.924
C 2.501 0.629 0.434
H -0.961 2.112 1.636
H 1.286 1.270 -1.220
H -2.159 0.453 0.071
H -2.354 0.016 -2.288
C -1.303 0.696 -0.565
H -0.111 -2.489 1.501
C -1.377 -0.133 -1.825
H -0.638 0.220 -2.547
H -2.263 -1.726 0.319

Harmonic vibrations (cm^-1): 114, 136, 160, 174, 210, 230, 265, 306, 318, 360, 379, 391, 426, 461, 468, 521, 555, 645, 683, 713, 763, 779, 813, 837, 843, 867, 880, 926, 944, 950, 962, 984, 1005, 1034, 1044, 1072, 1082, 1093, 1111, 1118, 1162, 1176, 1177, 1200, 1213, 1220, 1246, 1264, 1268, 1279, 1288, 1291, 1317, 1327, 1334, 1342, 1360, 1379, 1386, 1394, 1406, 1419, 1466, 1479, 1481, 1484, 1487, 1490, 1501, 1509, 1510, 2940, 2965, 3024, 3028, 3031, 3042, 3045, 3057, 3059, 3066, 3068, 3075, 3078, 3091, 3095, 3115, 3115, 3127, 3536
Zero-point energy: 7.875 eV
Entropy at 298.15 K (vibrations below 60 cm^-1 counted as 60): 431.0 J/(mol K)
Rotational constants (GHz): 1.032, 0.677, 0.544

## C1CN[C@H]2SCCC[C@@]23CC[C@H]3C1, C11H19NS

32
C1CN[C@H]2SCCC[C@@]23CC[C@H]3C1
C 2.787 -1.531 0.124
H 2.217 -2.746 -1.545
H 3.512 -2.235 0.529
H -1.233 0.319 -1.890
H 1.255 -3.007 -0.096
H -0.571 3.077 1.914
C -2.162 -1.072 -0.383
C -1.871 1.459 -0.193
C -0.823 2.569 -0.162
H -2.736 1.771 -0.782
C 0.888 0.354 0.637
C -0.012 2.559 1.133
C -1.047 -1.421 0.627
H 0.926 3.109 0.977
H -3.152 -0.867 0.023
H -2.255 -1.814 -1.174
H -0.159 2.456 -1.022
H -1.287 3.551 -0.263
H -1.244 -1.004 1.612
C 0.677 -1.275 -1.246
S 2.064 -0.691 1.550
C 1.730 -2.238 -0.709
H 1.159 -0.549 -1.912
C -0.086 -0.506 -0.165
H -2.228 1.268 0.821
H 0.760 1.237 2.466
H -0.037 -1.829 -1.860
H 3.329 -0.798 -0.478
N 0.219 1.198 1.612
C -1.344 0.169 -0.812
H 1.490 0.955 -0.062
H -0.767 -2.468 0.728

Harmonic vibrations (cm^-1): 92, 113, 159, 192, 219, 251, 279, 284, 319, 340, 349, 381, 413, 457, 473, 547, 570, 674, 699, 719, 736, 768, 843, 850, 868, 876, 896, 904, 921, 953, 968, 984, 987, 1018, 1032, 1070, 1077, 1099, 1108, 1128, 1159, 1175, 1181, 1203, 1213, 1236, 1243, 1253, 1257, 1270, 1277, 1290, 1300, 1318, 1335, 1350, 1368, 1378, 1380, 1388, 1395, 1405, 1469, 1476, 1484, 1489, 1490, 1499, 1505, 1506, 1515, 2936, 2965, 3001, 3024, 3030, 3031, 3034, 3036, 3062, 3062, 3067, 3072, 3082, 3082, 3084, 3107, 3113, 3133, 3524
Zero-point energy: 7.865 eV
Entropy at 298.15 K (vibrations below 60 cm^-1 counted as 60): 433.7 J/(mol K)
Rotational constants (GHz): 1.068, 0.672, 0.501

## C1CN[C@H]2SCCC[C@@H]2C1, C8H15NS

25
C1CN[C@H]2SCCC[C@@H]2C1
H -0.925 2.335 -0.410
H -1.287 0.002 -0.459
H 1.662 -0.365 0.121
C 0.707 -0.702 -0.297
C 0.668 1.814 -1.778
N 0.462 -2.040 0.218
C -0.924 -1.107 2.063
C -0.628 0.298 1.558
C 0.231 0.674 -2.682
H -1.443 0.985 1.800
H -1.863 -1.467 1.633
H 0.439 2.770 -2.251
H 1.753 1.762 -1.670
C -0.009 1.741 -0.403
H -1.044 -1.108 3.149
H -0.330 -2.433 -0.279
H 0.265 0.678 2.067
H -0.856 0.627 -2.755
H 1.128 -1.746 2.159
S 0.893 -0.910 -2.099
C 0.205 -2.046 1.655
H 0.628 0.793 -3.689
H 0.646 2.195 0.344
H -0.006 -3.072 1.955
C -0.371 0.323 0.051

Harmonic vibrations (cm^-1): 65, 118, 186, 262, 289, 329, 335, 364, 382, 431, 472, 526, 585, 688, 741, 796, 819, 861, 879, 889, 916, 943, 974, 992, 1013, 1067, 1075, 1095, 1120, 1143, 1156, 1169, 1194, 1223, 1235, 1252, 1273, 1314, 1322, 1331, 1348, 1367, 1378, 1384, 1385, 1392, 1400, 1480, 1484, 1489, 1491, 1496, 1500, 1507, 2997, 3007, 3017, 3022, 3028, 3028, 3042, 3049, 3062, 3068, 3076, 3090, 3094, 3108, 3498
Zero-point energy: 6.144 eV
Entropy at 298.15 K (vibrations below 60 cm^-1 counted as 60): 393.2 J/(mol K)
Rotational constants (GHz): 1.959, 0.953, 0.692